Calculated enthalpies of isomers of C6H10F3NS (gas phase, 298.15 K, from a machine-learned potential, ±0.9 kJ/mol)

isomer                         enthalpy above the lowest of these (kJ/mol)
FC(F)(F)[C@@H]1CCC[C@@H](S)N1  0
FC(F)(F)[C@@H]1CCC[C@H](S)N1   1